Enthalpies of isomers, computed (gas phase, 298.15 K):

**C10H14N2 (±0.2 kcal/mol)**

{"isomer": "Cc1ccc(C/N=C/CN)cc1", "enthalpy_above_the_lowest_of_these_kcal_per_mol": 0.0}
{"isomer": "Cc1ccc(C/N=C\\CN)cc1", "enthalpy_above_the_lowest_of_these_kcal_per_mol": 4.5}

**C13H14 (±0.2 kcal/mol)**

{"isomer": "C=CC(=C)/C=C/c1ccc(C)cc1", "enthalpy_above_the_lowest_of_these_kcal_per_mol": 0.0}
{"isomer": "C=CC(=C)/C=C\\c1ccc(C)cc1", "enthalpy_above_the_lowest_of_these_kcal_per_mol": 2.5}

**C14H18F3N3O3S (±0.3 kcal/mol)**

{"isomer": "C[C@]1(N(CC(=O)O)c2c(C(F)F)cnnc2S)CCOC[C@@H](F)C1", "enthalpy_above_the_lowest_of_these_kcal_per_mol": 0.0}
{"isomer": "C[C@]1(N(CC(=O)O)c2c(C(F)F)cnnc2S)CCOC[C@H](F)C1", "enthalpy_above_the_lowest_of_these_kcal_per_mol": 1.8}

**C8H6F3NO2 (±0.6 kcal/mol)**

{"isomer": "NC(=O)c1c(O)cccc1C(F)(F)F", "enthalpy_above_the_lowest_of_these_kcal_per_mol": 0.0}
{"isomer": "COC(=O)c1ccncc1C(F)(F)F", "enthalpy_above_the_lowest_of_these_kcal_per_mol": 22.2}